**Bonds broken and formed, calculated (isolated molecules, 298.15 K, bond dissociation enthalpies in kJ/mol, from a machine-learned potential, ±1.7 kJ/mol)**

OOCBr + O (water) → OO (hydrogen peroxide) + OCBr: ΔH 31.2 kJ/mol
  broken: O-O in OOCBr 183.8, O-H in O (water) 496.4
  formed: O-O in OO (hydrogen peroxide) 209.5, O-H in OCBr 439.5